**Conformers (computed, gas phase, atoms numbered as in the SMILES, hydrogens last, machine-learned potential, ±0.1 kcal/mol)**

Cc1ccc2ncccc2c1CCC[C@]12CCCC[C@H]1CCN2:

conformer	shape	ΔE (kcal/mol)
1	C10-C11-C12-C13 83°; C11-C12-C13-C14 -178°; C12-C13-C14-C15 -175°; C13-C14-C15-C16 -58°; C14 on C15 equatorial; N23 on C15 axial; C21 on C20 equatorial	0.00
2	C10-C11-C12-C13 -74°; C11-C12-C13-C14 -65°; C12-C13-C14-C15 -179°; C13-C14-C15-C16 -61°; C14 on C15 equatorial; N23 on C15 axial; C21 on C20 equatorial	0.24
3	C10-C11-C12-C13 -96°; C11-C12-C13-C14 67°; C12-C13-C14-C15 -156°; C13-C14-C15-C16 -175°	2.87
4	C10-C11-C12-C13 -96°; C11-C12-C13-C14 62°; C12-C13-C14-C15 -172°; C13-C14-C15-C16 -61°	2.93
5	C10-C11-C12-C13 -84°; C11-C12-C13-C14 -175°; C12-C13-C14-C15 -73°; C13-C14-C15-C16 -51°	3.17

Cc1ccc2ncccc2c1CCC[C@]12CCCC[C@@H]1CCN2:

conformer	shape	ΔE (kcal/mol)
1	C10-C11-C12-C13 73°; C11-C12-C13-C14 61°; C12-C13-C14-C15 -158°; C13-C14-C15-C16 -58°; C14 on C15 axial; N23 on C15 equatorial; C21 on C20 equatorial	0.00
2	C10-C11-C12-C13 83°; C11-C12-C13-C14 -178°; C12-C13-C14-C15 -173°; C13-C14-C15-C16 -58°; C14 on C15 axial; N23 on C15 equatorial; C21 on C20 equatorial	0.84
3	C10-C11-C12-C13 -85°; C11-C12-C13-C14 179°; C12-C13-C14-C15 -180°; C13-C14-C15-C16 -65°; C14 on C15 axial; N23 on C15 equatorial; C21 on C20 equatorial	0.89
4	C10-C11-C12-C13 -72°; C11-C12-C13-C14 -63°; C12-C13-C14-C15 162°; C13-C14-C15-C16 179°; C14 on C15 axial; N23 on C15 equatorial; C21 on C20 equatorial	3.34
5	C10-C11-C12-C13 -82°; C11-C12-C13-C14 179°; C12-C13-C14-C15 171°; C13-C14-C15-C16 178°; C14 on C15 axial; N23 on C15 equatorial; C21 on C20 equatorial	3.49

Cc1ccc2nccnc2c1N(C)c1ccn[nH]1:

conformer	shape	ΔE (kcal/mol)
1	C10-C11-N12-C13 -54°; C11-N12-C14-C15 -179°	0.00
2	C10-C11-N12-C13 55°; C11-N12-C14-C15 -176°	0.01
3	C10-C11-N12-C13 -55°; C11-N12-C14-C15 -175°	0.02
4	C10-C11-N12-C13 -69°; C11-N12-C14-C15 -160°	0.33
5	C10-C11-N12-C13 -55°; C11-N12-C14-C15 8°	0.60

Cc1ccc2nnncc2c1S(N)(=O)=O:

conformer	shape	ΔE (kcal/mol)
1	C10-C11-S12-N13 -61°; C11-S12-N13-H22 -102°	0.00
2	C10-C11-S12-N13 -126°; C11-S12-N13-H22 109°	0.37
3	C10-C11-S12-N13 -67°; C11-S12-N13-H22 -69°	0.61

Cc1ccc2noc([C@H](C)[C@@H]3CC[C@@](O)(OC(F)(F)F)N3)c2n1:

conformer	shape	ΔE (kcal/mol)
1	O7-C8-C9-C10 -68°; C8-C9-C11-C12 -168°; C13-C14-O15-H38 -151°; C13-C14-O16-C17 -80°; C14-O16-C17-F18 162°; hydrogen bond N21-H···N23 2.11 Å	0.00
2	O7-C8-C9-C10 -62°; C8-C9-C11-C12 -174°; C13-C14-O15-H38 66°; C13-C14-O16-C17 -170°; C14-O16-C17-F18 79°; hydrogen bond N21-H···N23 2.17 Å	0.84
3	O7-C8-C9-C10 -144°; C8-C9-C11-C12 55°; C13-C14-O15-H38 -179°; C13-C14-O16-C17 159°; C14-O16-C17-F18 41°	1.95
4	O7-C8-C9-C10 -59°; C8-C9-C11-C12 -174°; C13-C14-O15-H38 -102°; C13-C14-O16-C17 -52°; C14-O16-C17-F18 84°; hydrogen bond N21-H···N23 2.15 Å	2.09
5	O7-C8-C9-C10 50°; C8-C9-C11-C12 -59°; C13-C14-O15-H38 -88°; C13-C14-O16-C17 -170°; C14-O16-C17-F18 -160°	2.97

Cc1cccc(C#C[C@]2(NO)S[C@H](Cl)[C@H]2C(F)(F)F)c1:

conformer	shape	ΔE (kcal/mol)
1	C8-C9-N10-O11 -165°; C9-N10-O11-H28 -119°; C13-C15-C16-F17 50°	0.00
2	C8-C9-N10-O11 47°; C9-N10-O11-H28 118°; C13-C15-C16-F17 176°	0.68
3	C8-C9-N10-O11 -66°; C9-N10-O11-H28 109°; C13-C15-C16-F17 174°	1.00
4	C8-C9-N10-O11 -66°; C9-N10-O11-H28 110°; C13-C15-C16-F17 52°	1.03
5	C8-C9-N10-O11 -58°; C9-N10-O11-H28 -112°; C13-C15-C16-F17 -80°	1.28